Bond dissociation enthalpies (calculated, isolated molecules, 298.15 K, some bonds left out, ±0.5 kcal/mol)

Cc1cccc(S(C)(=O)=O)n1

bond,radicals formed,bond dissociation enthalpy (kcal/mol)
C-H,Cc1cc[c]c(S(C)(=O)=O)n1 + [H],116.2
C-H,Cc1[c]ccc(S(C)(=O)=O)n1 + [H],113.4
C-H,Cc1c[c]cc(S(C)(=O)=O)n1 + [H],112.4
C-H,[CH2]S(=O)(=O)c1cccc(C)n1 + [H],104.7
C-C,[CH3] + CS(=O)(=O)c1ccc[c]n1,101.7
C-H,[CH2]c1cccc(S(C)(=O)=O)n1 + [H],91.4
C-S,Cc1cccc([S](=O)=O)n1 + [CH3],72.8

CCN1CCC(O)CC1

bond,radicals formed,bond dissociation enthalpy (kcal/mol)
O-H,CCN1CCC([O])CC1 + [H],105.8
C-H,[CH2]CN1CCC(O)CC1 + [H],101.0
C-H,CCN1C[CH]C(O)CC1 + [H],100.7
C-O,CCN1CC[CH]CC1 + [OH],96.0
C-H,CCN1CC[C](O)CC1 + [H],94.3
C-H,C[CH]N1CCC(O)CC1 + [H],92.2
C-H,CCN1[CH]CC(O)CC1 + [H],91.2
C-C,[CH3] + [CH2]N1CCC(O)CC1,81.4
C-N,[CH2]C + OC1CC[N]CC1,80.4

CC(=O)Nc1cnc(C(F)(F)F)cn1

bond,radicals formed,bond dissociation enthalpy (kcal/mol)
C-F,CC(=O)Nc1cnc([C](F)F)cn1 + [F],122.1
C-N,CC([NH])=O + FC(F)(F)c1cn[c]cn1,111.3
C-H,CC(=O)Nc1[c]nc(C(F)(F)F)cn1 + [H],109.5
C-H,CC(=O)Nc1cnc(C(F)(F)F)[c]n1 + [H],109.2
C-C,CC(=O)Nc1cn[c]cn1 + F[C](F)F,105.0
N-H,CC(=O)[N]c1cnc(C(F)(F)F)cn1 + [H],103.8
C-H,[CH2]C(=O)Nc1cnc(C(F)(F)F)cn1 + [H],98.1
C-C,[CH3] + O=[C]Nc1cnc(C(F)(F)F)cn1,90.0
C-N,C[C]=O + [NH]c1cnc(C(F)(F)F)cn1,88.0